Interaction energies, computed (isolated molecules, molecules kept rigid in the shapes that they have in contact, zero with the same shapes far apart, ±0.1 kcal/mol)

**CC1CCC1 and hydrogen sulfide (S), C···S**

distance (Å)	energy (kcal/mol)
3.25	-0.5
3.45	-1.3
3.65	-1.4
3.85	-1.4
4.05	-1.2
4.35	-0.9
4.65	-0.6
5.15	-0.3
5.65	-0.2
6.65	-0.1
7.65	0.0
9.65	0.0

**C=C[C@@H]1CC1=O and hydrogen cyanide (C#N), O···H**

distance (Å)	energy (kcal/mol)
1.66	-2.3
1.86	-5.0
2.06	-5.6
2.26	-5.3
2.46	-4.7
2.76	-3.7
3.06	-2.8
3.56	-1.9
4.06	-1.3
5.06	-0.7
6.06	-0.4
8.06	-0.2

**ClCCC1CC1 and tetrahydrofuran (C1CCOC1), Cl···C**

distance (Å)	energy (kcal/mol)
3.42	-2.6
3.62	-4.5
3.82	-5.0
4.02	-4.7
4.22	-4.2
4.52	-3.3
4.82	-2.5
5.32	-1.5
5.82	-1.0
6.82	-0.4
7.82	-0.2
9.82	-0.1

**chloromethane (CCl) and nitromethane (C[N+](=O)[O-]), Cl···N**

distance (Å)	energy (kcal/mol)
2.95	-2.3
3.15	-4.2
3.35	-4.6
3.55	-4.4
3.75	-3.9
4.05	-3.1
4.35	-2.4
4.85	-1.5
5.35	-1.0
6.35	-0.5
7.35	-0.3
9.35	-0.1

**ammonium ([NH4+]) and carbon disulfide (S=C=S), H···S**

distance (Å)	energy (kcal/mol)
1.86	-4.7
2.06	-8.6
2.26	-9.4
2.46	-8.9
2.66	-7.9
2.96	-6.2
3.26	-4.7
3.76	-3.0
4.26	-2.0
5.26	-1.0
6.26	-0.5
8.26	-0.2

**formamide (NC=O) and hydrogen peroxide (OO), O···H**

distance (Å)	energy (kcal/mol)
1.37	-3.2
1.57	-11.1
1.77	-12.8
1.97	-11.9
2.17	-10.2
2.47	-7.5
2.77	-5.4
3.27	-3.1
3.77	-1.9
4.77	-0.8
5.77	-0.4
7.77	-0.1